Conformers (computed, isolated molecules, atoms numbered as in the SMILES, hydrogens last, from a machine-learned potential, ±0.4 kJ/mol):

**C=C[C@@H](CF)N/C=C/OC**

{"conformer": "1", "shape": "C1-C2-C3-C4 114°; C2-C3-C4-F5 179°; C2-C3-N6-C7 69°; C3-N6-C7-C8 125°; C7-C8-O9-C10 3°", "relative_energy_kj_per_mol": 0.00}
{"conformer": "2", "shape": "C1-C2-C3-C4 -109°; C2-C3-C4-F5 -175°; C2-C3-N6-C7 82°; C3-N6-C7-C8 -19°; C7-C8-O9-C10 -3°", "relative_energy_kj_per_mol": 1.01}
{"conformer": "3", "shape": "C1-C2-C3-C4 110°; C2-C3-C4-F5 64°; C2-C3-N6-C7 64°; C3-N6-C7-C8 14°; C7-C8-O9-C10 2°", "relative_energy_kj_per_mol": 5.97}
{"conformer": "4", "shape": "C1-C2-C3-C4 113°; C2-C3-C4-F5 178°; C2-C3-N6-C7 68°; C3-N6-C7-C8 133°; C7-C8-O9-C10 -134°", "relative_energy_kj_per_mol": 7.29}
{"conformer": "5", "shape": "C1-C2-C3-C4 111°; C2-C3-C4-F5 64°; C2-C3-N6-C7 64°; C3-N6-C7-C8 16°; C7-C8-O9-C10 139°", "relative_energy_kj_per_mol": 8.38}

**C=C[C@@H](CF)N/C=C\OC**

{"conformer": "1", "shape": "C1-C2-C3-C4 120°; C2-C3-C4-F5 62°; C2-C3-N6-C7 62°; C3-N6-C7-C8 -143°; C7-C8-O9-C10 155°", "relative_energy_kj_per_mol": 0.00}
{"conformer": "2", "shape": "C1-C2-C3-C4 120°; C2-C3-C4-F5 63°; C2-C3-N6-C7 61°; C3-N6-C7-C8 -145°; C7-C8-O9-C10 -153°", "relative_energy_kj_per_mol": 0.99}
{"conformer": "3", "shape": "C1-C2-C3-C4 114°; C2-C3-C4-F5 -68°; C2-C3-N6-C7 60°; C3-N6-C7-C8 142°; C7-C8-O9-C10 -157°", "relative_energy_kj_per_mol": 3.79}
{"conformer": "4", "shape": "C1-C2-C3-C4 123°; C2-C3-C4-F5 -58°; C2-C3-N6-C7 69°; C3-N6-C7-C8 -145°; C7-C8-O9-C10 -154°", "relative_energy_kj_per_mol": 5.60}
{"conformer": "5", "shape": "C1-C2-C3-C4 116°; C2-C3-C4-F5 -69°; C2-C3-N6-C7 159°; C3-N6-C7-C8 -148°; C7-C8-O9-C10 -157°", "relative_energy_kj_per_mol": 6.40}

**C=C[C@@H](CF)N/C=C/S(C)(=O)=O**

{"conformer": "1", "shape": "C1-C2-C3-C4 99°; C2-C3-C4-F5 175°; C2-C3-N6-C7 73°; C3-N6-C7-C8 -12°; C7-C8-S9-C10 109°", "relative_energy_kj_per_mol": 0.00}
{"conformer": "2", "shape": "C1-C2-C3-C4 118°; C2-C3-C4-F5 66°; C2-C3-N6-C7 72°; C3-N6-C7-C8 9°; C7-C8-S9-C10 -108°", "relative_energy_kj_per_mol": 1.46}
{"conformer": "3", "shape": "C1-C2-C3-C4 123°; C2-C3-C4-F5 65°; C2-C3-N6-C7 68°; C3-N6-C7-C8 -161°; C7-C8-S9-C10 110°", "relative_energy_kj_per_mol": 6.56}
{"conformer": "4", "shape": "C1-C2-C3-C4 -135°; C2-C3-C4-F5 65°; C2-C3-N6-C7 149°; C3-N6-C7-C8 158°; C7-C8-S9-C10 -108°", "relative_energy_kj_per_mol": 8.00}